Geometry and vibrations (computed, isolated molecules, Å, at the energy minimum)

**N[C@H](C(=O)OCCl)c1ccccc1, C9H10ClNO2**

23
N[C@H](C(=O)OCCl)c1ccccc1
H -1.0276 -2.9011 -1.2518
C -0.9091 -1.0195 -0.4821
C -0.3589 -0.4368 -1.7744
H -0.9566 0.7124 3.8414
O 0.3640 -0.9995 -2.5481
H -0.9143 2.3450 -3.2654
C -0.2468 -0.3448 0.6990
N -0.7517 -2.4582 -0.3839
C -0.2507 1.5203 -3.0436
H -1.9737 -0.7777 -0.4616
O -0.8022 0.8371 -1.9493
H 0.2266 -2.6804 -0.2487
C -0.3744 0.5009 2.9559
H 1.4604 1.2418 3.7892
C -0.9864 -0.0677 1.8454
C 1.1146 -0.0479 0.6747
Cl 1.3377 2.2050 -2.6304
H -2.0415 -0.3058 1.8681
H 2.7829 0.7533 1.7554
C 1.7278 0.5219 1.7851
C 0.9844 0.7974 2.9268
H 1.6992 -0.2519 -0.2145
H -0.1037 0.8562 -3.8873

Frequencies (harmonic, cm-1): 18, 37, 40, 87, 113, 168, 206, 208, 296, 313, 345, 379, 409, 485, 520, 589, 624, 679, 710, 754, 758, 779, 849, 859, 863, 931, 956, 989, 1008, 1019, 1030, 1048, 1057, 1102, 1121, 1173, 1177, 1204, 1207, 1243, 1297, 1320, 1351, 1368, 1382, 1396, 1486, 1490, 1535, 1635, 1654, 1668, 1814, 3059, 3124, 3167, 3180, 3189, 3200, 3207, 3209, 3497, 3581
Zero-point energy: 473 kJ/mol
Entropy at 298.15 K (vibrations below 60 cm^-1 counted as 60): 467.5 J/(mol K)
Rotational constants (GHz): 1.005, 0.498, 0.388

**N[C@H](C(=O)OCO)c1ccccc1, C9H11NO3**

24
N[C@H](C(=O)OCO)c1ccccc1
O -4.0390 1.2069 -0.7295
H 0.2952 -0.7523 2.8829
C 1.9236 0.8328 0.3234
H -1.0428 -1.3676 2.1702
H 3.8768 1.1728 -0.4965
O -1.7273 1.3237 -0.3622
H 3.9902 -1.0361 -1.6054
H -2.6103 0.3259 -1.9194
C 0.9277 -1.2977 -0.1777
C 3.1160 -0.7607 -1.0331
H -2.7151 2.1201 -1.9204
C 3.0520 0.4796 -0.4111
H 0.0986 -1.9886 -0.0897
C 2.0497 -1.6488 -0.9163
C 0.8576 -0.0525 0.4489
O -2.3117 -0.7250 0.3443
C -0.3569 0.3222 1.2832
H 1.8712 1.8010 0.8043
N -0.5870 -0.5091 2.4538
H 2.0929 -2.6132 -1.4024
H -0.2495 1.3631 1.5885
H -4.1361 0.3475 -0.3073
C -1.5788 0.2364 0.3962
C -2.7968 1.2195 -1.3248

Frequencies (harmonic, cm-1): 27, 42, 61, 120, 152, 186, 207, 242, 270, 315, 369, 409, 416, 505, 531, 566, 624, 632, 706, 712, 757, 798, 835, 862, 901, 919, 938, 981, 992, 1009, 1019, 1050, 1075, 1099, 1137, 1143, 1174, 1194, 1201, 1215, 1269, 1292, 1314, 1345, 1377, 1410, 1430, 1466, 1491, 1522, 1530, 1634, 1644, 1651, 1775, 3073, 3077, 3173, 3176, 3180, 3189, 3198, 3209, 3505, 3597, 3802
Zero-point energy: 513 kJ/mol
Entropy at 298.15 K (vibrations below 60 cm^-1 counted as 60): 457.6 J/(mol K)
Rotational constants (GHz): 1.516, 0.463, 0.430

**N[C@H](C(=O)OCc1ccccc1)C(F)(F)F, C10H10F3NO2**

26
N[C@H](C(=O)OCc1ccccc1)C(F)(F)F
C -1.2671 -1.5730 -2.4532
H -2.0523 -2.3123 -2.5200
H 0.4435 2.5762 2.7197
F -1.6067 -0.7410 1.8154
H -0.1242 1.9690 4.1422
H 0.4555 -0.2890 3.2843
H 2.1958 -1.8707 -0.2950
N 0.5013 1.8011 3.3675
H 2.5621 -0.1346 -0.4382
C 0.1699 0.5762 2.6872
C 0.7494 0.3332 -2.2692
C -1.2337 -0.5068 -3.3476
C 0.7270 -0.7367 -1.3798
O 1.2209 1.5163 0.7442
H -1.9935 -0.4179 -4.1110
H -0.2007 1.2771 -3.9442
C -0.2880 -1.6888 -1.4762
C 1.7721 -0.8707 -0.3138
F -2.0058 0.4501 3.5670
H 1.5214 1.0849 -2.1768
C -0.2250 0.4446 -3.2557
O 1.1922 -0.7220 1.0057
C -1.3259 0.4180 2.4123
H -0.3128 -2.5149 -0.7775
C 0.9248 0.5326 1.3676
F -1.8002 1.3991 1.6448

Frequencies (harmonic, cm-1): 8, 24, 29, 59, 77, 132, 182, 206, 236, 270, 286, 314, 343, 371, 393, 408, 464, 506, 533, 557, 616, 628, 663, 707, 720, 763, 780, 833, 839, 858, 898, 922, 936, 988, 990, 1008, 1020, 1023, 1050, 1110, 1144, 1170, 1175, 1200, 1212, 1218, 1245, 1262, 1289, 1320, 1340, 1365, 1377, 1400, 1438, 1491, 1499, 1535, 1637, 1647, 1657, 1808, 3091, 3097, 3151, 3177, 3184, 3191, 3201, 3210, 3520, 3615
Zero-point energy: 512 kJ/mol
Entropy at 298.15 K (vibrations below 60 cm^-1 counted as 60): 506.6 J/(mol K)
Rotational constants (GHz): 0.922, 0.345, 0.307